Isomers, calculated (gas phase, 298.15 K, from a machine-learned potential, ±0.3 kcal/mol)

**C9H18N4O2**

isomer	ΔH relative to the lowest isomer listed (kcal/mol)
CN[C@H]1CN[C@]2(C(N)=O)O[C@H](N(C)C)[C@@H]12	34.5
CN[C@H]1CN[C@@]2(C(N)=O)O[C@H](N(C)C)[C@H]12	36.9
CN[C@H]1CN[C@]2(C(N)=O)O[C@H](N(C)C)[C@H]12	0.0

**C14H18O2**

isomer	ΔH relative to the lowest isomer listed (kcal/mol)
Cc1ccc([C@H]2CC[C@@H](CCO)C2=O)cc1	0.4
Cc1ccc([C@H]2CC[C@H](CCO)C2=O)cc1	0.0